Relaxed molecules: calculated positions (Å); atoms in no particular order

20
C6H10N2O2
C 2.459 -0.369 1.318
H 0.682 1.552 0.634
H 1.056 -2.063 1.634
C 0.801 0.895 -0.227
C -1.666 0.353 0.155
H 1.629 -1.102 -0.590
C 1.446 -0.398 0.212
H 3.314 -1.024 1.240
H 2.658 0.587 1.780
N -0.631 0.756 -2.101
C 1.109 -0.988 1.553
O -1.612 0.830 1.274
H -1.781 0.645 -3.556
N -2.641 -0.494 -0.245
H -2.775 -0.660 -1.225
C -0.553 0.656 -0.827
H -3.407 -0.625 0.391
H 1.421 1.395 -0.970
O -1.915 0.497 -2.617
H 0.406 -0.442 2.165

SMILES: NC(=O)/C(CC1CC1)=N\O

---

21
C6H12O2S
H -0.643 -0.016 2.709
C 0.112 -2.260 0.532
C -1.040 -0.942 2.296
O 1.573 0.481 -0.230
C 0.298 1.024 -0.072
H 1.586 -0.348 0.266
H 1.712 1.106 -2.689
H -0.766 -1.774 2.941
H -2.128 -0.851 2.293
H -1.742 0.446 0.092
O 0.176 1.708 1.145
H 0.571 2.056 -3.667
H 0.435 -2.408 -0.490
C -0.792 -0.050 -0.100
S 0.063 2.271 -1.385
H 0.073 0.488 -3.017
H 0.317 -3.050 1.240
C 0.671 1.376 -2.823
H -0.818 -0.463 -1.108
H 0.888 2.357 1.168
C -0.543 -1.152 0.898

SMILES: C=C(C)CC(O)(O)SC